**Bond dissociation enthalpy by substituent (computed, gas phase, 298.15 K, from a machine-learned potential, ±2 kJ/mol)**

substituent: molecule, product, bond dissociation enthalpy (kJ/mol)
mercapto: CC(=O)c1ccc(S)cn1, CC(=O)c1ccc(S)[c]n1 + [H], 449.5
formyl: CC(=O)c1ccc(C=O)cn1, CC(=O)c1ccc(C=O)[c]n1 + [H], 450.9
ethyl: CCc1ccc(C(C)=O)nc1, CCc1[c]nc(C(C)=O)cc1 + [H], 448.6
acetamido: CC(=O)Nc1ccc(C(C)=O)nc1, CC(=O)Nc1[c]nc(C(C)=O)cc1 + [H], 444.2
methylsulfonyl: CC(=O)c1ccc(S(C)(=O)=O)cn1, CC(=O)c1ccc(S(C)(=O)=O)[c]n1 + [H], 455.3
hydroxy: CC(=O)c1ccc(O)cn1, CC(=O)c1ccc(O)[c]n1 + [H], 445.6
aminomethyl: CC(=O)c1ccc(CN)cn1, CC(=O)c1ccc(CN)[c]n1 + [H], 446.3
chloro: CC(=O)c1ccc(Cl)cn1, CC(=O)c1ccc(Cl)[c]n1 + [H], 456.1